Computed reaction thermochemistry (isolated molecules, 298.15 K, machine-learned potential, ±0.9 kcal/mol)

reaction	reaction enthalpy (kcal/mol)	ΔG (kcal/mol)
CC(=O)OC1CCC(=O)C(C(C)(C)C)C1 + methane, C → ethane, CC + CC(=O)OC1CCC(=O)C(C(C)C)C1	3.2	1.9
CC(=O)OC1CCC(=O)C(C(C)(C)C)C1 + chlorine, ClCl → CC(C)(C)C1CC(OC(=O)CCl)CCC1=O + hydrogen chloride, Cl	-22.7	-21.8